Calculated geometry (isolated molecules, Å, at the energy minimum)

O=C(c1cnc2c(c1)CCCCC2)[C@H]1CCCc2ncoc21, C18H20N2O2

42
O=C(c1cnc2c(c1)CCCCC2)[C@H]1CCCc2ncoc21
C -1.68 -0.59 0.25
H -5.38 -1.40 1.99
H -4.28 -0.60 4.18
C 0.66 -1.08 -0.42
C -4.14 -0.17 0.73
C -2.44 1.03 1.99
C 4.38 -0.65 -3.02
C -3.13 0.85 3.14
C 3.41 -1.76 -2.60
H 4.69 -0.83 -4.05
C 2.15 0.69 -1.02
C -4.33 -0.01 3.26
N 1.20 1.61 -0.81
H -4.28 -0.84 -0.11
C -0.00 1.21 -0.40
H -0.83 2.88 3.96
H 3.90 -2.72 -2.79
C 2.99 -1.70 -1.13
H 2.52 -1.73 -3.23
H 2.61 -2.68 -0.83
H 3.87 -1.50 -0.52
H 0.43 -2.13 -0.26
O -1.94 -1.78 0.27
C 1.92 -0.69 -0.84
H 4.26 0.87 -0.81
C -2.73 0.44 0.65
H -4.86 0.64 0.64
C 3.48 1.21 -1.49
H 3.43 2.29 -1.43
H -3.66 -1.72 2.13
H 2.96 0.89 -3.56
H 4.59 1.45 -3.30
O -1.41 1.90 2.23
C -1.55 2.20 3.54
H -0.72 2.00 -0.23
H -2.73 1.24 -0.10
C -0.33 -0.13 -0.18
C -4.40 -0.93 2.04
H -5.22 0.61 3.33
N -2.54 1.62 4.14
H 5.28 -0.73 -2.41
C 3.83 0.77 -2.92

Rotational constants (GHz): 0.721, 0.141, 0.127

C=CS(=O)(=O)CCCCl, C5H9ClO2S

18
C=CS(=O)(=O)CCCCl
O 1.04 0.12 -2.02
H 0.09 -3.39 0.98
H -0.11 -2.10 -1.10
C 0.76 3.08 0.15
H 0.97 -1.85 1.18
S 0.69 0.53 -0.69
C -0.69 -1.78 -0.23
C -0.01 -2.31 1.02
H -1.55 0.05 -1.02
C 0.26 2.23 -0.75
H -0.38 2.52 -1.57
O 1.63 0.34 0.39
H -1.15 0.14 0.71
Cl -0.98 -1.95 2.48
C -0.84 -0.26 -0.26
H 0.54 4.13 0.10
H 1.41 2.71 0.94
H -1.68 -2.22 -0.31

Rotational constants (GHz): 2.157, 0.666, 0.590